Computed positions (Å), relaxed molecules. Atoms in no particular order

{"atoms": ["H", "H", "C", "H", "H", "Cl", "C", "H", "O", "S", "C", "C", "C", "H", "H", "C", "C", "H", "H", "O", "H", "C", "C", "C", "H"],
 "positions": [[-1.77, -3.28, 0.84], [1.17, 2.99, 3.46], [-1.4, 0.23, -0.65], [0.99, -1.92, 0.89], [0.87, -3.4, -1.8], [0.39, -1.91, -3.55], [1.72, 2.96, 1.32], [-0.55, -3.27, 2.24], [-0.26, -0.39, -0.99], [-0.63, 2.23, 2.0], [-0.24, 2.21, 0.32], [0.93, 2.8, 2.42], [-0.8, -2.97, 1.23], [1.75, -1.86, -1.63], [-2.21, 2.18, -0.55], [0.03, -2.25, 0.5], [-1.23, 1.73, -0.7], [-1.26, -2.19, -1.21], [1.49, 2.66, -0.86], [-2.42, -0.34, -0.35], [2.74, 3.31, 1.37], [-0.28, -1.83, -0.91], [1.05, 2.62, 0.12], [0.79, -2.32, -1.86], [-0.86, 2.0, -1.69]]}

SMILES: C=C[C@H](CCl)OC(=O)Cc1cccs1

---

{"atoms": ["H", "O", "F", "H", "C", "C", "C", "H", "H", "H", "H", "C", "F", "H", "C", "F", "H", "C", "H", "C", "H", "C", "H"],
 "positions": [[2.32, -1.31, 0.37], [-2.29, 0.47, 0.65], [-3.55, 0.98, 3.05], [1.7, -2.82, -0.34], [0.76, -0.89, -1.09], [-1.42, -0.19, -0.16], [1.82, -0.16, -1.95], [-1.95, -0.82, -0.85], [-1.06, 0.75, 2.29], [3.81, -1.2, -1.63], [1.55, 0.14, -2.95], [2.75, -1.38, -1.77], [-3.66, 2.64, 1.68], [-1.15, 2.12, 1.15], [1.91, -1.77, -0.53], [-2.3, 2.71, 3.36], [2.21, 0.7, -1.4], [-2.83, 1.91, 2.43], [2.61, -2.1, -2.57], [-0.08, -0.11, -0.15], [0.13, -1.5, -1.75], [-1.71, 1.31, 1.61], [0.44, 0.53, 0.55]]}

SMILES: FC(F)(F)CO/C=C/C1CCC1

---

{"atoms": ["C", "H", "H", "N", "C", "C", "H", "C", "S", "O", "C", "O", "H", "H", "H", "H"],
 "positions": [[-0.41, 0.12, -1.66], [-2.63, 1.7, -4.0], [1.26, 0.51, 2.94], [-0.12, 0.21, 0.78], [-1.09, 0.54, -2.73], [-0.71, 0.56, -0.31], [-0.82, 0.19, -3.72], [1.17, -0.58, 2.94], [-2.45, 1.64, -2.68], [0.91, -0.71, 0.5], [1.59, -1.13, 1.62], [2.47, -1.92, 1.44], [0.12, -0.8, 3.13], [1.81, -1.02, 3.7], [-1.51, 1.26, -0.15], [0.41, -0.57, -1.8]]}

SMILES: CC(=O)O/N=C\C=C/S